**Proton affinities, calculated (gas phase, 298.15 K, ±2 kJ/mol)**

COc1ccc(S)cc1:

ion formed: atom, proton affinity (kJ/mol)
- C[OH+]c1ccc(S)cc1: O, 782.6

COc1ccc([N+](=O)[O-])cc1:

- C[OH+]c1ccc([N+](=O)[O-])cc1: O, 734.6

COc1ccc([Si](C)(C)C)cc1:

- C[OH+]c1ccc([Si](C)(C)C)cc1: O, 794.7